Isomers, computed (gas phase, 298.15 K, ±0.011 eV):

C16H19N3O3

{"isomer": "OCCc1nnc2ncccc2c1CO[C@]12CCC[C@H]1OC2", "relative_enthalpy_ev": 0.000}
{"isomer": "OCCc1nnc2ncccc2c1CO[C@]12CCC[C@@H]1OC2", "relative_enthalpy_ev": 1.330}

C15H19N5O3

{"isomer": "CC(=O)[C@H]1CC[C@@H](NC(=O)Nc2nc3nc[nH]c3cc2CO)C1", "relative_enthalpy_ev": 0.000}
{"isomer": "CC(=O)[C@H]1CC[C@H](NC(=O)Nc2nc3nc[nH]c3cc2CO)C1", "relative_enthalpy_ev": 0.021}

C11H11NO4

{"isomer": "O=C(/C=C/[N+](=O)[O-])OCCc1ccccc1", "relative_enthalpy_ev": 0.000}
{"isomer": "O=C(/C=C\\[N+](=O)[O-])OCCc1ccccc1", "relative_enthalpy_ev": 0.176}

C8H11F2NO2

{"isomer": "C=C[C@H](OC/C=C/C(F)F)C(N)=O", "relative_enthalpy_ev": 0.000}
{"isomer": "C=C[C@H](OC/C=C\\C(F)F)C(N)=O", "relative_enthalpy_ev": 0.045}

C14H22N4OS

{"isomer": "CC[C@H]1NCC[C@]2(NC(=O)c3cnc[nH]3)SCCC[C@H]12", "relative_enthalpy_ev": 0.000}
{"isomer": "CC[C@H]1NCC[C@@]2(NC(=O)c3cnc[nH]3)SCCC[C@H]12", "relative_enthalpy_ev": 0.019}
{"isomer": "CC[C@H]1NCC[C@@]2(NC(=O)c3cnc[nH]3)SCCC[C@@H]12", "relative_enthalpy_ev": 0.125}
{"isomer": "CC[C@H]1NCC[C@]2(NC(=O)c3cnc[nH]3)SCCC[C@@H]12", "relative_enthalpy_ev": 0.159}

C8H12O4

{"isomer": "CC(=O)[C@H]1COC(=O)[C@@H]1CCO", "relative_enthalpy_ev": 0.000}
{"isomer": "CC(=O)[C@H]1COC(=O)[C@H]1CCO", "relative_enthalpy_ev": 0.078}

C17H24

{"isomer": "C=C[C@@H](C[C@@H](C=C)C(C)(C)C)c1ccccc1", "relative_enthalpy_ev": 0.000}
{"isomer": "C=C[C@H](C[C@@H](C=C)C(C)(C)C)c1ccccc1", "relative_enthalpy_ev": 0.031}

C8H14O4

{"isomer": "COCCC(=O)/C=C(\\O)CCO", "relative_enthalpy_ev": 0.000}
{"isomer": "COCCC(=O)/C=C(/O)CCO", "relative_enthalpy_ev": 0.366}